**Tautomeric equilibria (computed, gas phase, 298.15 K, ±0.011 to 0.03 eV)**

tautomer A,tautomer B,ΔH (A to B) (eV),ΔG (A to B) (eV)
O=C1CC([N+](=O)[O-])N1,[O-][N+](O)=C1C=C(O)N1,2.051,2.044
O=C1CC([N+](=O)[O-])N1,[O-][N+](O)=C1CC(O)=N1,1.424,1.427
O=C1CC([N+](=O)[O-])N1,O=[N+]([O-])C1CC(O)=N1,0.677,0.689
O=C1CC([N+](=O)[O-])N1,O=[N+]([O-])C1C=C(O)N1,1.317,1.324
O=C1CC([SiH3])N1,OC1=NC([SiH3])C1,0.617,0.639
O=C1CC([SiH3])N1,OC1=CC([SiH3])N1,1.289,1.308
O=C1CC(c2ccc(C(F)(F)F)cc2)N1,OC1=CC(c2ccc(C(F)(F)F)cc2)N1,1.354,1.357
O=C1CC(c2ccc(C(F)(F)F)cc2)N1,OC1=NC(c2ccc(C(F)(F)F)cc2)C1,0.653,0.663
O=C1CC(c2ccc(F)cc2)N1,OC1=CC(c2ccc(F)cc2)N1,1.367,1.370
O=C1CC(c2ccc(F)cc2)N1,OC1=NC(c2ccc(F)cc2)C1,0.668,0.677
O=C1CC(c2ccco2)N1,OC1=CC(c2ccco2)N1,1.356,1.359
O=C1CC(c2ccco2)N1,OC1=NC(c2ccco2)C1,0.662,0.672
O=C1CC(c2cccs2)N1,OC1=NC(c2cccs2)C1,0.678,0.689
O=C1CC(c2cccs2)N1,OC1=CC(c2cccs2)N1,1.341,1.348
O=C1CC(c2ccncc2)N1,OC1=CC(c2ccncc2)N1,1.359,1.364
O=C1CC(c2ccncc2)N1,OC1=NC(c2ccncc2)C1,0.654,0.665
O=C1CCN1,OC1=NCC1,0.678,0.701
O=C1CCN1,OC1=CCN1,1.388,1.406